Proton affinities of C=CCSCS(C)(=O)=O (computed, gas phase, 298.15 K, ±0.5 kcal/mol)

| ion formed | atom | proton affinity (kcal/mol) |
| --- | --- | --- |
| C=CCSCS(C)(=O)=[OH+] | O | 196.7 |
| C=CC[SH+]CS(C)(=O)=O | S | 194.9 |